## Electron affinities of radicals (computed, gas phase, 298.15 K, ±2 kJ/mol)

radical	anion	electron affinity (kJ/mol)
[C]#CCOC(=O)c1cccc(C#N)c1	[C-]#CCOC(=O)c1cccc(C#N)c1	347
CN(C)[C]1CCCCC1=O	CN(C)[C-]1CCCCC1=O	122
CN(C)C1CCC[CH]C1=O	CN(C)C1CCC[CH-]C1=O	171
C=CCCC(C=C)C[NH]	C=CCCC(C=C)C[NH-]	93
CC[C](COC)C(=O)NCS	CC[C-](COC)C(=O)NCS	173
CCC(COC)C(=O)[N]CS	CCC(COC)C(=O)[N-]CS	316
CCC(COC)C(=O)NC[S]	CCC(COC)C(=O)NC[S-]	245